Enthalpies of homolysis (computed, isolated molecules, 298.15 K, machine-learned potential, ±2 kJ/mol)

COC1CC(N(C)C)CO1:

bond,radicals formed,enthalpy of homolysis (kJ/mol)
C-N,COC1C[CH]CO1 + C[N]C,326.2
C-N,C[N]C1COC(OC)C1 + methyl radical ([CH3]),327.7
C-O,methyl radical ([CH3]) + CN(C)C1COC([O])C1,353.3
C-O,methoxy radical (C[O]) + CN(C)C1C[CH]OC1,375.7
C-H,COC1C[C](N(C)C)CO1 + hydrogen atom ([H]),385.3
C-H,[CH2]N(C)C1COC(OC)C1 + hydrogen atom ([H]),390.3
C-H,COC1CC(N(C)C)[CH]O1 + hydrogen atom ([H]),400.0
C-H,CO[C]1CC(N(C)C)CO1 + hydrogen atom ([H]),404.4
C-H,[CH2]OC1CC(N(C)C)CO1 + hydrogen atom ([H]),405.6
C-H,COC1[CH]C(N(C)C)CO1 + hydrogen atom ([H]),421.3

C1COC2NCCC2C1:

bond,radicals formed,enthalpy of homolysis (kJ/mol)
C-H,[CH]1CC2CCCOC2N1 + hydrogen atom ([H]),374.3
C-H,C1CO[C]2NCCC2C1 + hydrogen atom ([H]),386.7
C-H,C1COC2NCC[C]2C1 + hydrogen atom ([H]),396.1
C-H,[CH]1CNC2OCCCC12 + hydrogen atom ([H]),398.1
C-H,[CH]1CCC2CCNC2O1 + hydrogen atom ([H]),401.6
N-H,C1COC2[N]CCC2C1 + hydrogen atom ([H]),402.5
C-H,[CH]1CCOC2NCCC12 + hydrogen atom ([H]),407.9
C-H,[CH]1COC2NCCC2C1 + hydrogen atom ([H]),408.0

C#CCC(=O)C=CCC(C)C:

bond,radicals formed,enthalpy of homolysis (kJ/mol)
C-C,C#CCC(=O)C=C[CH2] + isopropyl radical (C[CH]C),296.7
C-C,C#C[CH2] + CC(C)CC=C[C]=O,297.0
C-H,C#CCC(=O)C=C[CH]C(C)C + hydrogen atom ([H]),351.5
C-H,C#C[CH]C(=O)C=CCC(C)C + hydrogen atom ([H]),351.6
C-C,C#CCC(=O)C=CC[CH]C + methyl radical ([CH3]),372.6
C-H,C#CCC(=O)C=CC[C](C)C + hydrogen atom ([H]),406.1
C-C,C#CC[C]=O + [CH]=CCC(C)C,411.8
C-H,C#CCC(=O)C=CCC([CH2])C + hydrogen atom ([H]),426.4
C-C,[CH]=CC(=O)CC#C + [CH2]C(C)C,430.3
C-H,C#CCC(=O)C=[C]CC(C)C + hydrogen atom ([H]),451.9
C-H,C#CCC(=O)[C]=CCC(C)C + hydrogen atom ([H]),456.4
C-C,[C]#C + [CH2]C(=O)C=CCC(C)C,495.7
C-H,[C]#CCC(=O)C=CCC(C)C + hydrogen atom ([H]),558.9

CN(CC(F)(F)F)C(=O)CN:

bond,radicals formed,enthalpy of homolysis (kJ/mol)
C-C,CN([C]=O)CC(F)(F)F + [CH2]N,334.3
C-H,CN(CC(F)(F)F)C(=O)[CH]N + hydrogen atom ([H]),336.9
C-N,[CH2]C(=O)N(C)CC(F)(F)F + amino radical ([NH2]),347.1
C-N,methyl radical ([CH3]) + NCC(=O)[N]CC(F)(F)F,375.8
C-N,C[N]CC(F)(F)F + NC[C]=O,376.5
C-N,C[N]C(=O)CN + [CH2]C(F)(F)F,377.0
C-C,[CH2]N(C)C(=O)CN + F[C](F)F,379.3
C-H,[CH2]N(CC(F)(F)F)C(=O)CN + hydrogen atom ([H]),391.1
C-H,CN([CH]C(F)(F)F)C(=O)CN + hydrogen atom ([H]),403.1
N-H,CN(CC(F)(F)F)C(=O)C[NH] + hydrogen atom ([H]),419.5
C-F,CN(C[C](F)F)C(=O)CN + fluorine atom ([F]),532.6